## Geometry (computed, isolated molecules, Å, at the energy minimum)

### CC(=C=O)Oc1ccccc1, C9H8O2

19
CC(=C=O)Oc1ccccc1 C9H8O2
C 0.722 -0.695 -2.564
H 1.305 -1.147 -1.761
H 1.408 -0.364 -3.341
H 1.365 0.835 -0.059
C 0.653 0.419 0.638
C -1.203 -0.623 2.434
C -0.620 0.065 0.211
C 0.071 -0.279 2.879
H 0.065 -1.457 -2.983
H -1.928 -1.026 3.126
C -0.085 0.451 -2.051
H 1.981 0.515 2.312
H 0.341 -0.415 3.916
C 0.002 1.681 -2.525
H -2.535 -0.718 0.738
O -1.059 0.215 -1.088
O 0.079 2.759 -2.962
C -1.553 -0.455 1.103
C 0.991 0.240 1.978

Rotational constants (GHz): 2.477, 0.629, 0.610

### C[C@H](CCC#N)OC(=O)CCF, C8H12FNO2

24
C[C@H](CCC#N)OC(=O)CCF C8H12FNO2
H -1.582 0.131 3.069
C 0.333 -0.203 -1.539
N 0.577 1.911 1.878
H 0.915 1.549 -2.579
F -1.299 -1.587 4.078
C -1.543 -0.939 2.875
C 0.181 2.224 -0.692
C -0.426 -1.276 1.916
H -2.507 -1.275 2.500
C -0.678 -0.681 0.563
C 1.092 -1.143 -2.448
O 0.422 -0.756 -0.209
H -0.336 -2.358 1.808
H 2.135 -1.209 -2.142
C 0.400 2.054 0.745
H 1.973 1.142 -1.235
C 0.928 1.195 -1.547
H 0.526 -0.901 2.287
H -0.719 -0.160 -1.815
H 0.656 -2.139 -2.412
O -1.722 -0.193 0.204
H 1.052 -0.784 -3.476
H -0.892 2.170 -0.877
H 0.515 3.229 -0.952

Rotational constants (GHz): 1.425, 0.581, 0.469